**Bond dissociation enthalpies of CCN1CC(N(C)C)CC1=O (calculated, isolated molecules, 298.15 K, ±2 kJ/mol)**

bond	radicals formed	bond dissociation enthalpy (kJ/mol)
C-N	CCN1C[CH]CC1=O + C[N]C	328.7
C-N	CCN1CC([N]C)CC1=O + [CH3]	329.7
C-C	[CH3] + [CH2]N1CC(N(C)C)CC1=O	346.2
C-H	CCN1C[C](N(C)C)CC1=O + [H]	382.0
C-H	CCN1[CH]C(N(C)C)CC1=O + [H]	387.1
C-H	C[CH]N1CC(N(C)C)CC1=O + [H]	388.2
C-H	[CH2]N(C)C1CC(=O)N(CC)C1 + [H]	391.9
C-N	[CH2]C + CN(C)C1C[N]C(=O)C1	395.9
C-H	CCN1CC(N(C)C)[CH]C1=O + [H]	405.3
C-H	[CH2]CN1CC(N(C)C)CC1=O + [H]	426.7